Calculated positions (Å), relaxed molecules. Atoms in the order of the SMILES, hydrogens last

**CC(=O)CSSCCN**

20
CC(=O)CSSCCN
C -2.071 -1.892 1.658
C -1.204 -0.704 1.353
O -0.236 -0.410 2.023
C -1.561 0.122 0.141
S -1.064 -0.738 -1.395
S 0.888 -1.211 -1.102
C 1.781 0.228 -1.754
C 1.485 1.541 -1.036
N 1.747 1.586 0.389
H -1.613 -2.492 2.439
H -3.049 -1.544 1.992
H -2.222 -2.489 0.760
H -2.643 0.229 0.037
H -1.092 1.099 0.206
H 2.831 -0.052 -1.630
H 1.571 0.312 -2.821
H 0.440 1.801 -1.210
H 2.075 2.322 -1.521
H 2.724 1.408 0.581
H 1.213 0.883 0.891

**C=C[C@H](OC(=O)CC(C)=O)[N+](=O)[O-]**

22
C=C[C@H](OC(=O)CC(C)=O)[N+](=O)[O-]
C -1.004 -0.364 -2.707
C -0.595 -1.483 -2.116
C -0.333 -1.587 -0.649
O -0.533 -0.361 -0.029
C -0.554 -0.386 1.336
O -0.438 -1.393 1.971
C -0.773 1.000 1.877
C -0.116 2.079 1.024
C 1.385 2.109 1.030
O -0.792 2.858 0.396
N 1.125 -2.025 -0.465
O 1.356 -3.168 -0.810
O 1.925 -1.224 -0.027
H -1.172 0.545 -2.149
H -1.183 -0.349 -3.771
H -0.425 -2.395 -2.669
H -0.894 -2.384 -0.165
H -0.390 1.012 2.896
H -1.846 1.187 1.895
H 1.741 2.878 0.353
H 1.739 2.314 2.041
H 1.780 1.136 0.735

**CC(C)[C@H]1C[C@H]1c1ccc(F)cc1**

28
CC(C)[C@H]1C[C@H]1c1ccc(F)cc1
C -1.287 -0.127 -2.881
C -0.432 -0.277 -1.628
C 0.488 -1.488 -1.737
C 0.367 0.978 -1.386
C -0.278 2.163 -0.730
C 0.778 1.391 0.015
C 0.479 0.541 1.198
C 1.480 -0.303 1.687
C 1.264 -1.130 2.781
C 0.021 -1.106 3.388
F -0.202 -1.905 4.447
C -0.995 -0.283 2.945
C -0.754 0.541 1.849
H -1.887 -1.021 -3.055
H -1.959 0.727 -2.799
H -0.654 0.027 -3.757
H -1.097 -0.426 -0.772
H 1.072 -1.620 -0.827
H -0.084 -2.400 -1.908
H 1.179 -1.365 -2.572
H 1.095 1.196 -2.160
H -1.306 2.039 -0.420
H -0.028 3.155 -1.071
H 1.745 1.875 0.069
H 2.447 -0.312 1.200
H 2.035 -1.784 3.162
H -1.947 -0.286 3.452
H -1.541 1.200 1.509